Isomers, calculated (gas phase, 298.15 K)

**C6H8OS (±0.18 kcal/mol)**

| isomer | ΔH relative to the lowest isomer listed (kcal/mol) |
| --- | --- |
| CC#C/C=C\[C@H](O)S | 0.4 |
| CC#C/C=C/[C@H](O)S | 0.0 |

**C7H9NO2S3 (±0.2 kcal/mol)**

| isomer | ΔH relative to the lowest isomer listed (kcal/mol) |
| --- | --- |
| CO[C@H]1SC[C@@H](Oc2nccs2)S1 | 0.0 |
| CO[C@H]1SC[C@H](Oc2nccs2)S1 | 0.0 |

**C18H24N4O (±0.3 kcal/mol)**

| isomer | ΔH relative to the lowest isomer listed (kcal/mol) |
| --- | --- |
| C(#C[C@H]1CNC[C@@H]2OCNC[C@@H]2C1)[C@H]1CCc2cncnc2C1 | 3.7 |
| C(#C[C@@H]1CCc2cncnc2C1)[C@H]1CNC[C@H]2OCNC[C@H]2C1 | 2.7 |
| C(#C[C@H]1CNC[C@@H]2OCNC[C@H]2C1)[C@H]1CCc2cncnc2C1 | 0.2 |
| C(#C[C@H]1CNC[C@H]2OCNC[C@@H]2C1)[C@H]1CCc2cncnc2C1 | 0.0 |

**C10H9FO (±0.5 kcal/mol)**

| isomer | ΔH relative to the lowest isomer listed (kcal/mol) |
| --- | --- |
| COc1ccc(C=C=CF)cc1 | 42.7 |
| O=C/C=C/Cc1ccc(F)cc1 | 8.0 |
| C=CC(=O)Cc1ccc(F)cc1 | 6.4 |
| O=C(/C=C/c1ccccc1)CF | 5.7 |
| CC(=O)/C=C/c1ccc(F)cc1 | 0.0 |